Tautomeric equilibria (calculated, gas phase, 298.15 K, ±0.018 eV)

{"tautomer_a": "O=C(O)COCS", "tautomer_b": "OC(O)=COCS", "delta_h_a_to_b_ev": 1.008, "delta_g_a_to_b_ev": 0.991}
{"tautomer_a": "CNC(=O)NC", "tautomer_b": "CN=C(O)NC", "delta_h_a_to_b_ev": 0.730, "delta_g_a_to_b_ev": 0.722}
{"tautomer_a": "CC(=O)CC(=O)C(C)=O", "tautomer_b": "C=C(O)CC(=O)C(C)=O", "delta_h_a_to_b_ev": 0.507, "delta_g_a_to_b_ev": 0.556}
{"tautomer_a": "CC(=O)CC(=O)C(C)=O", "tautomer_b": "C=C(O)CC(=O)C(=C)O", "delta_h_a_to_b_ev": 0.717, "delta_g_a_to_b_ev": 0.805}
{"tautomer_a": "CC(=O)CC(=O)C(C)=O", "tautomer_b": "C=C(O)C(=O)CC(C)=O", "delta_h_a_to_b_ev": 0.245, "delta_g_a_to_b_ev": 0.288}
{"tautomer_a": "CC(=O)CC(=O)C(C)=O", "tautomer_b": "C=C(O)C=C(O)C(=C)O", "delta_h_a_to_b_ev": 1.008, "delta_g_a_to_b_ev": 1.087}
{"tautomer_a": "c1[nH]nc2c1CC2", "tautomer_b": "c1n[nH]c2c1CC2", "delta_h_a_to_b_ev": 0.049, "delta_g_a_to_b_ev": 0.045}
{"tautomer_a": "CC#CCC(=O)C=O", "tautomer_b": "CC#CC=C(O)C=O", "delta_h_a_to_b_ev": -0.188, "delta_g_a_to_b_ev": -0.151}
{"tautomer_a": "COCCSC(C)=O", "tautomer_b": "C=C(O)SCCOC", "delta_h_a_to_b_ev": 0.749, "delta_g_a_to_b_ev": 0.806}
{"tautomer_a": "CSC(O)C(=O)OCO", "tautomer_b": "CSC(O)=C(O)OCO", "delta_h_a_to_b_ev": 1.077, "delta_g_a_to_b_ev": 1.057}
{"tautomer_a": "CSC(O)C(=O)OCO", "tautomer_b": "CSC(=O)C(O)OCO", "delta_h_a_to_b_ev": 0.277, "delta_g_a_to_b_ev": 0.256}